**Reaction enthalpies from bond strengths (computed, gas phase, 298.15 K, bond dissociation enthalpies in kcal/mol, machine-learned potential, ±0.5 kcal/mol)**

COc1cc(O)n[nH]1 + Cl → Oc1cc(Cl)[nH]n1 + CO
Broken: C-O in COc1cc(O)n[nH]1 107.7, Cl-H in Cl 103.0
Formed: C-Cl in Oc1cc(Cl)[nH]n1 100.5, O-H in CO 104.7
ΔH = 210.7 - 205.2 = 5.5 kcal/mol